## Bond dissociation enthalpies of C#CCC=CSC(C=C)c1ccc(F)cc1, computed (isolated molecules, 298.15 K, ±0.03 eV)

bond: radicals formed, bond dissociation enthalpy (eV)
- C-C: [C]#C + [CH2]C=CSC(C=C)c1ccc(F)cc1, 4.642
- C-C: C#C[CH2] + [CH]=CSC(C=C)c1ccc(F)cc1, 3.883
- C-S: [CH]=CCC#C + C=CC([S])c1ccc(F)cc1, 3.800
- C-S: C#CCC=C[S] + C=C[CH]c1ccc(F)cc1, 1.964
- C-C: C#CCC=CS[CH]c1ccc(F)cc1 + [CH]=C, 3.646
- C-C: C#CCC=CS[CH]C=C + Fc1cc[c]cc1, 3.717
- C-F: C#CCC=CSC(C=C)c1cc[c]cc1 + [F], 5.488
- C-H: [C]#CCC=CSC(C=C)c1ccc(F)cc1 + [H], 5.777
- C-H: C#C[CH]C=CSC(C=C)c1ccc(F)cc1 + [H], 3.290
- C-H: C#CC[C]=CSC(C=C)c1ccc(F)cc1 + [H], 4.747
- C-H: C#CCC=[C]SC(C=C)c1ccc(F)cc1 + [H], 4.518
- C-H: C#CCC=CS[C](C=C)c1ccc(F)cc1 + [H], 3.375
- C-H: C#CCC=CSC([C]=C)c1ccc(F)cc1 + [H], 4.680
- C-H: [CH]=CC(SC=CCC#C)c1ccc(F)cc1 + [H], 4.840
- C-H: C#CCC=CSC(C=C)c1[c]cc(F)cc1 + [H], 4.910
- C-H: C#CCC=CSC(C=C)c1c[c]c(F)cc1 + [H], 4.998